## Geometry and vibrations (calculated, isolated molecules, Å, at the energy minimum)

### Fc1cccc(/C=C/CCl)c1, C9H8ClF

Harmonic vibrations (cm^-1): 19, 62, 88, 129, 232, 255, 297, 332, 415, 456, 476, 524, 589, 617, 690, 724, 767, 794, 846, 887, 908, 923, 985, 991, 992, 1020, 1092, 1111, 1171, 1180, 1188, 1268, 1283, 1301, 1332, 1343, 1363, 1484, 1492, 1524, 1636, 1659, 1706, 3089, 3146, 3151, 3178, 3185, 3203, 3214, 3222
Zero-point energy: 380 kJ/mol
Entropy at 298.15 K (vibrations below 60 cm^-1 counted as 60): 422.4 J/(mol K)
Rotational constants (GHz): 2.206, 0.359, 0.321

19
Fc1cccc(/C=C/CCl)c1
F -2.911 -1.620 1.591
C -1.643 -1.177 1.573
C -0.885 -1.291 2.726
C 0.427 -0.837 2.689
C 0.948 -0.285 1.524
C 0.166 -0.169 0.372
C 0.755 0.441 -0.824
C 0.110 0.766 -1.949
C 0.796 1.378 -3.114
Cl 0.131 3.015 -3.448
C -1.153 -0.634 0.404
H -1.318 -1.725 3.615
H 1.044 -0.914 3.572
H 1.969 0.068 1.505
H 1.818 0.654 -0.761
H -0.956 0.607 -2.051
H 1.860 1.500 -2.937
H 0.640 0.809 -4.027
H -1.799 -0.586 -0.460

### Fc1cccc(/C=C\OC(F)(F)F)c1, C9H6F4O

Harmonic vibrations (cm^-1): 16, 23, 73, 91, 176, 188, 227, 243, 403, 421, 441, 448, 486, 502, 525, 591, 614, 636, 653, 698, 737, 748, 778, 803, 904, 907, 915, 937, 985, 989, 1019, 1089, 1104, 1178, 1184, 1217, 1252, 1279, 1290, 1317, 1321, 1344, 1453, 1484, 1524, 1634, 1659, 1724, 3184, 3187, 3204, 3222, 3230, 3252
Zero-point energy: 356 kJ/mol
Entropy at 298.15 K (vibrations below 60 cm^-1 counted as 60): 454.5 J/(mol K)
Rotational constants (GHz): 1.403, 0.326, 0.277

20
Fc1cccc(/C=C\OC(F)(F)F)c1
F 3.318 -0.573 -0.705
C 2.068 -0.508 -1.190
C 1.866 -0.772 -2.533
C 0.566 -0.698 -3.020
C -0.483 -0.370 -2.173
C -0.263 -0.110 -0.815
C -1.427 0.224 0.006
C -1.516 0.477 1.311
O -0.408 0.458 2.140
C -0.646 0.750 3.437
F 0.501 0.695 4.079
F -1.495 -0.111 3.997
F -1.167 1.967 3.588
C 1.045 -0.182 -0.320
H 2.704 -1.023 -3.164
H 0.375 -0.896 -4.064
H -1.490 -0.314 -2.563
H -2.372 0.270 -0.517
H -2.453 0.707 1.793
H 1.276 0.009 0.714

### Fc1cccc(/C=C/c2ccco2)c1, C12H9FO

Harmonic vibrations (cm^-1): 14, 61, 72, 112, 194, 235, 251, 265, 331, 406, 458, 500, 523, 590, 598, 604, 674, 699, 740, 749, 791, 810, 820, 856, 880, 897, 899, 900, 946, 964, 981, 991, 1018, 1032, 1097, 1106, 1164, 1185, 1189, 1227, 1274, 1303, 1309, 1316, 1339, 1347, 1428, 1466, 1528, 1536, 1606, 1637, 1657, 1694, 3171, 3186, 3193, 3202, 3208, 3222, 3258, 3269, 3293
Zero-point energy: 462 kJ/mol
Entropy at 298.15 K (vibrations below 60 cm^-1 counted as 60): 445.6 J/(mol K)
Rotational constants (GHz): 2.349, 0.260, 0.234

23
Fc1cccc(/C=C/c2ccco2)c1
F -0.755 -4.536 1.788
C -0.883 -3.586 0.846
C -1.578 -3.882 -0.309
C -1.696 -2.879 -1.270
C -1.133 -1.629 -1.066
C -0.432 -1.343 0.113
C 0.181 -0.045 0.389
C 0.161 1.027 -0.422
C 0.780 2.287 -0.108
C 0.857 3.459 -0.803
C 1.602 4.366 0.010
C 1.921 3.681 1.135
O 1.431 2.414 1.083
C -0.312 -2.349 1.076
H -2.010 -4.861 -0.446
H -2.234 -3.082 -2.184
H -1.242 -0.872 -1.829
H 0.695 0.043 1.339
H -0.338 0.994 -1.381
H 0.431 3.644 -1.774
H 1.865 5.385 -0.210
H 2.467 3.935 2.024
H 0.221 -2.173 2.000

### N#C/C=C\c1cccc(N)c1, C9H8N2

Harmonic vibrations (cm^-1): 26, 114, 150, 199, 224, 303, 314, 373, 422, 432, 508, 514, 536, 591, 642, 695, 727, 754, 762, 804, 888, 897, 924, 983, 996, 1003, 1013, 1100, 1136, 1185, 1191, 1256, 1311, 1352, 1363, 1441, 1499, 1533, 1631, 1652, 1659, 1672, 2265, 3165, 3177, 3186, 3203, 3204, 3212, 3573, 3678
Zero-point energy: 391 kJ/mol
Entropy at 298.15 K (vibrations below 60 cm^-1 counted as 60): 402.5 J/(mol K)
Rotational constants (GHz): 1.841, 0.828, 0.573

19
N#C/C=C\c1cccc(N)c1
N 0.163 2.464 2.869
C -0.133 2.639 1.762
C -0.503 2.901 0.410
C -0.554 1.994 -0.584
C -0.258 0.563 -0.581
C -0.590 -0.156 -1.735
C -0.352 -1.522 -1.795
C 0.224 -2.184 -0.721
C 0.571 -1.478 0.435
N 1.215 -2.123 1.488
C 0.328 -0.107 0.497
H -0.771 3.927 0.202
H -0.880 2.379 -1.543
H -1.036 0.358 -2.575
H -0.613 -2.076 -2.685
H 0.418 -3.247 -0.776
H 1.018 -3.105 1.566
H 1.143 -1.653 2.375
H 0.609 0.427 1.392